## Bond strengths (computed, isolated molecules, 298.15 K, ±0.6 kcal/mol)

### COC(C)(O)CC#N

bond	radicals formed	bond dissociation enthalpy (kcal/mol)
C-C	CO[C](C)O + [CH2]C#N	81.3
C-O	methyl radical, [CH3] + CC([O])(O)CC#N	85.6
C-C	CO[C](O)CC#N + methyl radical, [CH3]	90.1
C-O	methoxy radical, C[O] + C[C](O)CC#N	90.1
C-H	COC(C)(O)[CH]C#N + hydrogen atom, [H]	95.3
C-H	[CH2]OC(C)(O)CC#N + hydrogen atom, [H]	97.4
C-O	CO[C](C)CC#N + hydroxyl radical, [OH]	100.4
C-H	[CH2]C(O)(CC#N)OC + hydrogen atom, [H]	103.4
O-H	COC(C)([O])CC#N + hydrogen atom, [H]	108.5
C-C	[CH2]C(C)(O)OC + [C]#N	122.3

### O=C(NCF)c1cccc(Cc2ccccc2)c1

bond	radicals formed	bond dissociation enthalpy (kcal/mol)
C-H	O=C(NCF)c1cccc([CH]c2ccccc2)c1 + hydrogen atom, [H]	83.7
C-C	[CH2]c1cccc(C(=O)NCF)c1 + phenyl radical, [c]1ccccc1	91.3
C-C	O=C(NCF)c1c[c]ccc1 + benzyl radical, [CH2]c1ccccc1	91.6
C-N	O=[C]c1cccc(Cc2ccccc2)c1 + [NH]CF	95.3
C-H	O=C(N[CH]F)c1cccc(Cc2ccccc2)c1 + hydrogen atom, [H]	98.5
C-N	[NH]C(=O)c1cccc(Cc2ccccc2)c1 + [CH2]F	99.5
C-C	O=[C]NCF + [c]1cccc(Cc2ccccc2)c1	102.1
N-H	O=C([N]CF)c1cccc(Cc2ccccc2)c1 + hydrogen atom, [H]	108.5
C-F	[CH2]NC(=O)c1cccc(Cc2ccccc2)c1 + fluorine atom, [F]	108.6
C-H	O=C(NCF)c1[c]c(Cc2ccccc2)ccc1 + hydrogen atom, [H]	110.4
C-H	O=C(NCF)c1[c]ccc(Cc2ccccc2)c1 + hydrogen atom, [H]	111.2
C-H	O=C(NCF)c1cccc(Cc2c[c]ccc2)c1 + hydrogen atom, [H]	112.7
C-H	O=C(NCF)c1cc[c]c(Cc2ccccc2)c1 + hydrogen atom, [H]	112.7
C-H	O=C(NCF)c1cccc(Cc2[c]cccc2)c1 + hydrogen atom, [H]	112.7
C-H	O=C(NCF)c1c[c]cc(Cc2ccccc2)c1 + hydrogen atom, [H]	112.8
C-H	O=C(NCF)c1cccc(Cc2cc[c]cc2)c1 + hydrogen atom, [H]	113.0

### C#CC(NC(=O)c1ccccc1)C1CC1

bond	radicals formed	bond dissociation enthalpy (kcal/mol)
C-N	C#C[CH]C1CC1 + [NH]C(=O)c1ccccc1	79.7
C-C	C#C[CH]NC(=O)c1ccccc1 + [CH]1CC1	81.8
C-H	C#C[C](NC(=O)c1ccccc1)C1CC1 + hydrogen atom, [H]	83.3
C-N	C#CC([NH])C1CC1 + O=[C]c1ccccc1	96.9
C-C	C#CC(N[C]=O)C1CC1 + phenyl radical, [c]1ccccc1	101.4
N-H	C#CC([N]C(=O)c1ccccc1)C1CC1 + hydrogen atom, [H]	107.4
C-H	C#CC(NC(=O)c1ccccc1)[C]1CC1 + hydrogen atom, [H]	108.2
C-H	C#CC(NC(=O)c1ccccc1)C1[CH]C1 + hydrogen atom, [H]	109.0
C-H	C#CC(NC(=O)c1[c]cccc1)C1CC1 + hydrogen atom, [H]	110.9
C-H	C#CC(NC(=O)c1c[c]ccc1)C1CC1 + hydrogen atom, [H]	112.8
C-H	C#CC(NC(=O)c1cc[c]cc1)C1CC1 + hydrogen atom, [H]	112.8
C-C	[C]#C + O=C(N[CH]C1CC1)c1ccccc1	115.4
C-H	[C]#CC(NC(=O)c1ccccc1)C1CC1 + hydrogen atom, [H]	133.2

### C=CCOC1(C#N)CCCc2cnc(OCC(=O)OC)nc21

bond	radicals formed	bond dissociation enthalpy (kcal/mol)
C-O	C=CC[O] + COC(=O)COc1ncc2c(n1)[C](C#N)CCC2	67.3
C-O	allyl radical, [CH2]C=C + COC(=O)COc1ncc2c(n1)C([O])(C#N)CCC2	73.8
C-O	C=CCOC1(C#N)CCCc2cnc([O])nc21 + [CH2]C(=O)OC	76.5
C-H	C=C[CH]OC1(C#N)CCCc2cnc(OCC(=O)OC)nc21 + hydrogen atom, [H]	81.8
C-H	C=CCOC1(C#N)CC[CH]c2cnc(OCC(=O)OC)nc21 + hydrogen atom, [H]	86.5
C-O	C=CCOC1(C#N)CCCc2cnc(OCC([O])=O)nc21 + methyl radical, [CH3]	89.3
C-C	[CH2]Oc1ncc2c(n1)C(C#N)(OCC=C)CCC2 + CO[C]=O	92.3
C-H	C=CCOC1(C#N)CCCc2cnc(O[CH]C(=O)OC)nc21 + hydrogen atom, [H]	94.9
C-C	vinyl radical, [CH]=C + [CH2]OC1(C#N)CCCc2cnc(OCC(=O)OC)nc21	98.6
C-H	C=CCOC1(C#N)C[CH]Cc2cnc(OCC(=O)OC)nc21 + hydrogen atom, [H]	99.0
C-C	C=CCO[C]1CCCc2cnc(OCC(=O)OC)nc21 + [C]#N	99.8
C-H	[CH2]OC(=O)COc1ncc2c(n1)C(C#N)(OCC=C)CCC2 + hydrogen atom, [H]	100.8
C-H	C=CCOC1(C#N)[CH]CCc2cnc(OCC(=O)OC)nc21 + hydrogen atom, [H]	101.8
C-O	C=CCOC1(C#N)CCCc2cnc(OC[C]=O)nc21 + methoxy radical, C[O]	102.2
C-H	C=CCOC1(C#N)CCCc2[c]nc(OCC(=O)OC)nc21 + hydrogen atom, [H]	106.5
C-H	C=[C]COC1(C#N)CCCc2cnc(OCC(=O)OC)nc21 + hydrogen atom, [H]	109.6
C-O	C=CCOC1(C#N)CCCc2cn[c]nc21 + COC(=O)C[O]	111.8
C-H	[CH]=CCOC1(C#N)CCCc2cnc(OCC(=O)OC)nc21 + hydrogen atom, [H]	112.1

### O=C(OCO)OCC(F)F

bond	radicals formed	bond dissociation enthalpy (kcal/mol)
C-O	[O]C(=O)OCO + [CH2]C(F)F	90.0
C-C	[CH2]OC(=O)OCO + F[CH]F	92.7
C-O	[O]C(=O)OCC(F)F + [CH2]O	94.7
C-H	O=C(O[CH]O)OCC(F)F + hydrogen atom, [H]	98.9
C-H	O=C(O[CH]C(F)F)OCO + hydrogen atom, [H]	100.1
C-O	[CH2]OC(=O)OCC(F)F + hydroxyl radical, [OH]	101.3
C-H	O=C(OCO)OC[C](F)F + hydrogen atom, [H]	102.3
C-O	O=[C]OCC(F)F + [O]CO	102.6
C-O	O=[C]OCO + [O]CC(F)F	102.9
O-H	[O]COC(=O)OCC(F)F + hydrogen atom, [H]	107.3
C-F	O=C(OCO)OC[CH]F + fluorine atom, [F]	119.0

### CNC(=O)C(N)C1CCC1

bond	radicals formed	bond dissociation enthalpy (kcal/mol)
C-C	CNC(=O)[CH]N + [CH]1CCC1	75.3
C-N	CNC(=O)[CH]C1CCC1 + amino radical, [NH2]	82.5
C-C	CN[C]=O + N[CH]C1CCC1	82.7
C-H	CNC(=O)[C](N)C1CCC1 + hydrogen atom, [H]	85.9
C-H	[CH2]NC(=O)C(N)C1CCC1 + hydrogen atom, [H]	93.0
C-N	methyl radical, [CH3] + [NH]C(=O)C(N)C1CCC1	97.0
C-N	C[NH] + NC([C]=O)C1CCC1	98.3
C-H	CNC(=O)C(N)[C]1CCC1 + hydrogen atom, [H]	98.4
C-H	CNC(=O)C(N)C1C[CH]C1 + hydrogen atom, [H]	100.1
N-H	CNC(=O)C([NH])C1CCC1 + hydrogen atom, [H]	100.4
C-H	CNC(=O)C(N)C1[CH]CC1 + hydrogen atom, [H]	100.5
N-H	C[N]C(=O)C(N)C1CCC1 + hydrogen atom, [H]	109.3